Calculated conformers (isolated molecules, atoms numbered as in the SMILES, hydrogens last, from a machine-learned potential, ±0.4 kJ/mol)

CC(C)(C)c1cocc1C=O

{"conformer": "1", "shape": "C1-C2-C5-C6 -120°; C8-C9-C10-O11 180°", "energy_above_the_lowest_kj_per_mol": 0.00}
{"conformer": "2", "shape": "C1-C2-C5-C6 0°; C8-C9-C10-O11 0°", "energy_above_the_lowest_kj_per_mol": 8.82}
{"conformer": "3", "shape": "C1-C2-C5-C6 -180°; C8-C9-C10-O11 0°", "energy_above_the_lowest_kj_per_mol": 22.97}

CC(C)(C)c1cocc1S

{"conformer": "1", "shape": "C1-C2-C5-C6 1°; C8-C9-S10-H22 -102°", "energy_above_the_lowest_kj_per_mol": 0.00}
{"conformer": "2", "shape": "C1-C2-C5-C6 -120°; C8-C9-S10-H22 -2°", "energy_above_the_lowest_kj_per_mol": 4.58}

CC(C)(C)c1cocc1[N+](=O)[O-]

{"conformer": "1", "shape": "C1-C2-C5-C6 -119°; C8-C9-N10-O11 0°", "energy_above_the_lowest_kj_per_mol": 0.00}
{"conformer": "2", "shape": "C1-C2-C5-C6 119°; C8-C9-N10-O11 -91°", "energy_above_the_lowest_kj_per_mol": 17.62}

CC(C)c1cocc1-c1ccccc1

{"conformer": "1", "shape": "C1-C2-C4-C5 -80°; C7-C8-C9-C10 138°", "energy_above_the_lowest_kj_per_mol": 0.00}
{"conformer": "2", "shape": "C1-C2-C4-C5 -118°; C7-C8-C9-C10 -89°", "energy_above_the_lowest_kj_per_mol": 3.40}
{"conformer": "3", "shape": "C1-C2-C4-C5 -122°; C7-C8-C9-C10 77°", "energy_above_the_lowest_kj_per_mol": 3.41}

CC(C)c1cocc1C(C)C

{"conformer": "1", "shape": "C1-C2-C4-C5 24°; C7-C8-C9-C10 -100°", "energy_above_the_lowest_kj_per_mol": 0.00}
{"conformer": "2", "shape": "C1-C2-C4-C5 -109°; C7-C8-C9-C10 76°", "energy_above_the_lowest_kj_per_mol": 2.36}
{"conformer": "3", "shape": "C1-C2-C4-C5 -82°; C7-C8-C9-C10 -111°", "energy_above_the_lowest_kj_per_mol": 5.35}
{"conformer": "4", "shape": "C1-C2-C4-C5 62°; C7-C8-C9-C10 -117°", "energy_above_the_lowest_kj_per_mol": 6.38}
{"conformer": "5", "shape": "C1-C2-C4-C5 -143°; C7-C8-C9-C10 -111°", "energy_above_the_lowest_kj_per_mol": 10.00}

CC(C)c1cocc1CO

{"conformer": "1", "shape": "C1-C2-C4-C5 19°; C7-C8-C9-O10 106°; C8-C9-O10-H22 -50°", "energy_above_the_lowest_kj_per_mol": 0.00}
{"conformer": "2", "shape": "C1-C2-C4-C5 -95°; C7-C8-C9-O10 114°; C8-C9-O10-H22 176°", "energy_above_the_lowest_kj_per_mol": 5.15}
{"conformer": "3", "shape": "C1-C2-C4-C5 127°; C7-C8-C9-O10 -89°; C8-C9-O10-H22 -44°", "energy_above_the_lowest_kj_per_mol": 7.05}
{"conformer": "4", "shape": "C1-C2-C4-C5 -100°; C7-C8-C9-O10 122°; C8-C9-O10-H22 179°", "energy_above_the_lowest_kj_per_mol": 7.59}